# Computed bonds broken and formed (gas phase, 298.15 K, bond dissociation enthalpies in kcal/mol, ±0.6 kcal/mol)

CC(C)c1cccc(Cl)n1 + BrBr -> CC(Br)c1cccc(Cl)n1 + CBr; broken C-C in CC(C)c1cccc(Cl)n1 76.9, Br-Br in BrBr 46.0; formed C-Br in CC(Br)c1cccc(Cl)n1 57.4, C-Br in CBr 70.2; ΔH 122.9 - 127.6 = -4.7 kcal/mol

CC(C)C(Cc1ccc(N)cc1)=NO + CCl -> C + CC(CCl)C(Cc1ccc(N)cc1)=NO; broken H-C in CC(C)C(Cc1ccc(N)cc1)=NO 101.6, C-Cl in CCl 83.6; formed H-C in C 104.7, C-Cl in CC(CCl)C(Cc1ccc(N)cc1)=NO 84.7; ΔH 185.2 - 189.4 = -4.2 kcal/mol